# Calculated electron affinities of radicals (isolated molecules, 298.15 K, ±2 kJ/mol)

radical,anion,electron affinity (kJ/mol)
O=[N+]([O-])N1CCOC([S])C1,O=[N+]([O-])N1CCOC([S-])C1,269
[O]C1CN(Cc2ccccc2)CCO1,[O-]C1CN(Cc2ccccc2)CCO1,246
[O]C1CN(Cl)CCO1,[O-]C1CN(Cl)CCO1,260
[O]C1CN(c2ccccc2)CCO1,[O-]C1CN(c2ccccc2)CCO1,256
[O]CC1CN(C(F)(F)F)CCO1,[O-]CC1CN(C(F)(F)F)CCO1,221
[O]CC1CN(C2CC2)CCO1,[O-]CC1CN(C2CC2)CCO1,195
[O]CC1CN(Cl)CCO1,[O-]CC1CN(Cl)CCO1,220
[O]CC1CNCCO1,[O-]CC1CNCCO1,196
OCC1C[N]CCO1,OCC1C[N-]CCO1,139
[O]CN1CCOC(Br)C1,[O-]CN1CCOC(Br)C1,241
[O]CN1CCOC(C2CC2)C1,[O-]CN1CCOC(C2CC2)C1,215